# Computed reaction thermochemistry (isolated molecules, 298.15 K, from a machine-learned potential, ±0.9 kcal/mol)

reaction: type, reaction enthalpy (kcal/mol), Gibbs energy of reaction (kcal/mol)
- CSc1cccc(S(=O)(=O)NCN)c1 + OO → CS(=O)c1cccc(S(=O)(=O)NCN)c1 + O: oxidation of the sulfur atom with hydrogen peroxide, -49.5, -48.0
- CSc1cccc(S(=O)(=O)NCN)c1 + ClCl → NCNS(=O)(=O)c1cccc(SCCl)c1 + Cl: chlorination of a saturated carbon, -25.5, -24.7
- CSc1cccc(S(=O)(=O)NCN)c1 + O[N+](=O)[O-] → CSc1ccc([N+](=O)[O-])c(S(=O)(=O)NCN)c1 + O: nitration of the aromatic ring with nitric acid, -25.3, -23.4
- CSc1cccc(S(=O)(=O)NCN)c1 + ClCl → CSc1ccc(Cl)c(S(=O)(=O)NCN)c1 + Cl: chlorination of the aromatic ring, -26.9, -26.1
- CSc1cccc(S(=O)(=O)NCN)c1 + ClCl → CSc1cc(S(=O)(=O)NCN)ccc1Cl + Cl: chlorination of the aromatic ring, -26.5, -26.1
- CSc1cccc(S(=O)(=O)NCN)c1 + ClCl → CSc1cccc(S(=O)(=O)NC(N)Cl)c1 + Cl: chlorination of a saturated carbon, -32.6, -31.3
- CSc1cccc(S(=O)(=O)NCN)c1 + O[N+](=O)[O-] → CSc1cccc(S(=O)(=O)NCN)c1[N+](=O)[O-] + O: nitration of the aromatic ring with nitric acid, -21.9, -19.8
- CSc1cccc(S(=O)(=O)NCOC(C)=O)c1 + ClCl → CC(=O)OCNS(=O)(=O)c1cccc(SCCl)c1 + Cl: chlorination of a saturated carbon, -24.8, -24.1
- CSc1cccc(S(=O)(=O)NCOC(C)=O)c1 + ClCl → CSc1cccc(S(=O)(=O)NC(Cl)OC(C)=O)c1 + Cl: chlorination of a saturated carbon, -26.6, -25.9
- CSc1cccc(S(=O)(=O)NCOC(C)=O)c1 + ClCl → CSc1cc(Cl)cc(S(=O)(=O)NCOC(C)=O)c1 + Cl: chlorination of the aromatic ring, -24.0, -24.2
- CSc1cccc(S(=O)(=O)NCOC(C)=O)c1 + OO → CC(=O)OCNS(=O)(=O)c1cccc(S(C)=O)c1 + O: oxidation of the sulfur atom with hydrogen peroxide, -46.9, -45.9
- CSc1cccc(S(=O)(=O)NCOC(C)=O)c1 + C → CC + CSc1cccc(S(=O)(=O)NCOC=O)c1: exchange of groups with methane, 14.1, 12.8
- CSc1cccc(S(=O)(=O)NCOC(C)=O)c1 + ClCl → CSc1cccc(S(=O)(=O)NCOC(C)=O)c1Cl + Cl: chlorination of the aromatic ring, -21.0, -20.5
- CSc1cccc(S(=O)(=O)NCOC(C)=O)c1 + O → CC(=O)O + CSc1cccc(S(=O)(=O)NCO)c1: hydrolysis of the C(=O)-O bond, 4.9, 2.5
- CSc1cccc(S(=O)(=O)NCOC(C)=O)c1 + O[N+](=O)[O-] → CSc1cc(S(=O)(=O)NCOC(C)=O)ccc1[N+](=O)[O-] + O: nitration of the aromatic ring with nitric acid, -20.3, -19.1